Distorted molecules: calculated positions (nm) and forces (kJ/mol/nm, ±9); atoms in the order of the SMILES, hydrogens last

CC#C/C=C\C=N\OC(C)=O

Energy above the relaxed shape: 50.6 kJ/mol

atom x y z Fx Fy Fz
C1 0.2807 0.3449 -0.0606 1111 3689 -622
C2 0.2631 0.2081 -0.0564 -327 -6424 788
C3 0.2549 0.0838 -0.0445 -141 3208 -438
C4 0.2353 -0.0582 -0.0399 3066 1121 -547
C5 0.1218 -0.1182 -0.0180 -3249 -1518 405
C6 -0.0058 -0.0449 0.0028 1089 -851 -279
N7 -0.1138 -0.1129 0.0204 1644 -92 -51
O8 -0.2143 -0.0244 0.0418 -2741 212 554
C9 -0.3383 -0.0877 0.0681 -1068 1451 -486
C10 -0.3429 -0.2357 0.0677 1013 -450 400
O11 -0.4373 -0.0184 0.0819 1778 -542 -53
H12 0.2272 0.3867 -0.1485 135 3 642
H13 0.2492 0.3969 0.0320 -55 -304 -542
H14 0.3886 0.3744 -0.0763 -952 -432 175
H15 0.3274 -0.1167 -0.0574 -662 232 164
H16 0.1143 -0.2289 -0.0174 111 911 20
H17 -0.0044 0.0643 0.0003 -134 -243 133
H18 -0.3105 -0.2748 -0.0281 228 -12 -72
H19 -0.2752 -0.2754 0.1454 -323 59 -437
H20 -0.4436 -0.2670 0.0845 -523 -18 248

CC(C)c1cccc(/C=C\CCO)c1

Energy above the relaxed shape: 183.1 kJ/mol

atom x y z Fx Fy Fz
C1 -0.1233 -0.1741 -0.2723 30 -165 -619
C2 -0.0095 -0.1611 -0.1712 568 -2283 -2964
C3 0.0716 -0.2902 -0.1644 385 -363 -661
C4 -0.0679 -0.1456 -0.0457 2754 10471 3697
C5 -0.1428 -0.2063 0.0393 -2210 -4367 412
C6 -0.1943 -0.1655 0.1618 47 1346 991
C7 -0.1653 -0.0390 0.2112 -645 -1229 156
C8 -0.0826 0.0480 0.1396 823 -71 -1471
C9 -0.0549 0.1806 0.1975 66 79 -10
C10 0.0588 0.2519 0.1943 -1 -44 -6
C11 0.1885 0.2162 0.1284 -17 27 14
C12 0.2154 0.3054 0.0075 10 18 35
O13 0.1168 0.2913 -0.0933 -27 -2 -14
C14 -0.0331 0.0060 0.0156 -1065 -2789 -408
H15 -0.0845 -0.2003 -0.3708 -36 25 -52
H16 -0.1790 -0.0809 -0.2808 7 21 45
H17 -0.1931 -0.2523 -0.2417 53 20 -6
H18 0.0569 -0.0811 -0.2052 -219 113 526
H19 0.0088 -0.3743 -0.1346 -6 41 -7
H20 0.1530 -0.2820 -0.0925 -29 42 15
H21 0.1141 -0.3137 -0.2621 64 -69 15
H22 -0.1668 -0.3048 0.0016 -581 -612 533
H23 -0.2576 -0.2321 0.2186 44 -15 -84
H24 -0.2061 -0.0072 0.3062 -14 -30 13
H25 -0.1368 0.2225 0.2550 -20 -2 -6
H26 0.0580 0.3472 0.2461 -3 7 12
H27 0.1900 0.1117 0.0983 -19 -17 -4
H28 0.2699 0.2316 0.1998 10 11 8
H29 0.3099 0.2783 -0.0390 6 -1 -4
H30 0.2224 0.4099 0.0397 6 -18 -10
H31 0.0316 0.3107 -0.0531 8 -7 -5
H32 0.0264 0.0737 -0.0442 11 -136 -141

O=C(S)Cc1ccco1

Energy above the relaxed shape: 112.4 kJ/mol

atom x y z Fx Fy Fz
O1 0.1564 0.1056 0.2740 -1130 -866 -4416
C2 0.1247 0.0781 0.1522 1039 28 5139
S3 0.1444 0.1932 0.0226 -601 -966 -1176
C4 0.0694 -0.0662 0.1207 84 3466 -1330
C5 -0.0170 -0.0600 0.0037 -2290 94 -3028
C6 -0.0046 -0.0918 -0.1351 -3542 2772 4681
C7 -0.1299 -0.0466 -0.1938 2747 -2577 -1773
C8 -0.2080 -0.0115 -0.0967 -2405 2582 1580
O9 -0.1486 -0.0001 0.0228 2365 -1715 153
H10 0.1915 0.2885 0.0968 446 693 876
H11 0.1525 -0.1221 0.0945 1637 -1290 -213
H12 0.0239 -0.0975 0.2082 -821 -742 1542
H13 0.0755 -0.1349 -0.1755 2790 -1479 -1626
H14 -0.1579 -0.0697 -0.2935 -246 238 -570
H15 -0.3061 0.0330 -0.1032 -71 -240 163

FC(F)/C=C(/C1CC1)C(F)(F)F

Energy above the relaxed shape: 317.3 kJ/mol

atom x y z Fx Fy Fz
F1 -0.2829 0.1590 0.1255 -6275 26 -662
C2 -0.1611 0.1531 0.1424 4690 -2391 6197
F3 -0.1167 0.2745 0.1643 892 2871 405
C4 -0.0910 0.0989 0.0369 2489 -2482 -6982
C5 -0.0416 -0.0272 0.0129 916 909 -358
C6 0.0436 -0.0518 -0.1223 -5940 -7082 4568
C7 0.1049 0.0413 -0.2035 1888 -2283 -223
C8 0.1873 -0.0649 -0.1166 466 2842 845
C9 -0.0392 -0.1472 0.1208 576 3295 -1461
F10 -0.0392 -0.2650 0.0626 307 -215 314
F11 0.0806 -0.1258 0.1883 -1791 -1054 -112
F12 -0.1465 -0.1407 0.2023 1244 -232 -113
H13 -0.1255 0.0915 0.2417 -1429 1184 -1794
H14 -0.0887 0.1661 -0.0627 124 -1215 2340
H15 -0.0082 -0.1647 -0.1575 1293 3499 -5
H16 0.1017 0.0177 -0.3021 51 -91 -2686
H17 0.1140 0.1354 -0.1742 270 3728 1021
H18 0.2408 -0.1403 -0.1623 514 -1400 -1074
H19 0.2402 -0.0229 -0.0311 -283 91 -221

C#CC[C@@H]1CCC=C1c1ccc(N)cc1

Energy above the relaxed shape: 42.7 kJ/mol

atom x y z Fx Fy Fz
C1 0.2331 0.1917 -0.3603 58 -103 63
C2 0.1540 0.1320 -0.2902 351 732 -786
C3 0.0544 0.0636 -0.2097 1554 -437 1130
C4 0.1250 -0.0274 -0.1046 131 -1281 -1231
C5 0.1963 -0.1495 -0.1729 -11 734 -652
C6 0.0957 -0.2643 -0.1715 440 -178 3403
C7 0.0054 -0.2237 -0.0479 2025 -183 -2473
C8 0.0258 -0.0971 -0.0155 -298 1483 629
C9 -0.0457 -0.0197 0.0877 -577 -424 181
C10 -0.0050 0.1077 0.1308 375 -778 -486
C11 -0.0711 0.1775 0.2282 -464 1035 709
C12 -0.1879 0.1265 0.2873 865 379 140
N13 -0.2511 0.1969 0.3918 -655 -2234 -531
C14 -0.2280 0.0001 0.2464 -1019 -724 -115
C15 -0.1616 -0.0727 0.1465 3 447 531
H16 0.3053 0.2428 -0.4225 -471 -332 429
H17 -0.0087 0.0040 -0.2700 -696 -622 -667
H18 -0.0050 0.1324 -0.1548 -640 803 258
H19 0.1975 0.0299 -0.0497 224 384 215
H20 0.2327 -0.1265 -0.2748 -196 45 459
H21 0.2838 -0.1744 -0.1140 71 -171 141
H22 0.0368 -0.2741 -0.2569 -865 -99 -1514
H23 0.1452 -0.3615 -0.1495 -315 521 -345
H24 -0.0593 -0.2924 -0.0052 -1142 -979 831
H25 0.0846 0.1485 0.0884 257 270 -118
H26 -0.0345 0.2768 0.2600 -159 -610 -222
H27 -0.3494 0.1698 0.4010 651 546 80
H28 -0.2334 0.2932 0.3913 -40 1244 -11
H29 -0.3201 -0.0403 0.2910 444 23 -197
H30 -0.1987 -0.1715 0.1170 98 508 149

CC(=O)[C@@H]1NC(=O)[C@@H]1CC(=O)O

Energy above the relaxed shape: 17.1 kJ/mol

atom x y z Fx Fy Fz
C1 0.0660 -0.1449 0.1828 -1185 -958 -30
C2 0.1235 -0.0483 0.0872 263 125 473
O3 0.1877 0.0468 0.1259 132 281 -334
C4 0.0975 -0.0737 -0.0579 8 398 -1182
N5 0.1907 -0.0054 -0.1491 1619 -865 475
C6 0.1044 0.0810 -0.2021 -2027 614 443
O7 0.1113 0.1799 -0.2700 329 -144 -258
C8 -0.0155 0.0144 -0.1241 475 915 -35
C9 -0.0924 0.1165 -0.0400 -508 -1459 -461
C10 -0.2047 0.0485 0.0344 -207 -527 285
O11 -0.2258 -0.0714 0.0359 43 1057 27
O12 -0.2803 0.1379 0.1026 760 0 -644
H13 0.1179 -0.2413 0.1773 55 189 8
H14 -0.0394 -0.1667 0.1563 480 90 52
H15 0.0684 -0.1065 0.2833 200 115 276
H16 0.0848 -0.1795 -0.0817 94 39 238
H17 0.2921 0.0039 -0.1442 -453 -123 57
H18 -0.0821 -0.0431 -0.1867 -135 -170 -98
H19 -0.1382 0.1911 -0.1036 143 268 -164
H20 -0.0291 0.1638 0.0314 479 573 479
H21 -0.3506 0.0888 0.1436 -564 -419 392